Deprotonation enthalpies (computed, isolated molecules, 298.15 K, ±0.03 eV)

NC(=O)CNC(=O)OCO

ion formed	atom	deprotonation enthalpy (eV)
NC(=O)C[N-]C(=O)OCO	N	14.795
[NH-]C(=O)CNC(=O)OCO	N	14.989
NC(=O)[CH-]NC(=O)OCO	C	15.610

CC(=O)NCNOC(C)=O

ion formed	atom	deprotonation enthalpy (eV)
CC(=O)[N-]CNOC(C)=O	N	15.301
[CH2-]C(=O)ONCNC(C)=O	C	15.595
CC(=O)NC[N-]OC(C)=O	N	15.625
[CH2-]C(=O)NCNOC(C)=O	C	15.993

CC(=O)OCC(C)OC(=O)COc1ccccc1

ion formed	atom	deprotonation enthalpy (eV)
CC(=O)OCC(C)OC(=O)[CH-]Oc1ccccc1	C	15.598
[CH2-]C(=O)OCC(C)OC(=O)COc1ccccc1	C	15.890

NS(=O)(=O)C(=NOC(O)(B(O)O)c1ccn[nH]1)c1ccccn1

ion formed	atom	deprotonation enthalpy (eV)
NS(=O)(=O)C(=NOC(O)(B([O-])O)c1ccn[nH]1)c1ccccn1	O	14.124
[NH-]S(=O)(=O)C(=NOC(O)(B(O)O)c1ccn[nH]1)c1ccccn1	N	14.197
NS(=O)(=O)C(=NOC(O)(B(O)O)c1ccn[n-]1)c1ccccn1	N	14.642